Distorted molecules: calculated forces (eV/Å, ±0.009) and positions (Å); atoms in the order of the SMILES, hydrogens last

**C#C[C@@H]1CC[C@@H](C=C)CC1**

Energy above the relaxed shape: 0.65 eV

{"atoms": ["C", "C", "C", "C", "C", "C", "C", "C", "C", "C", "H", "H", "H", "H", "H", "H", "H", "H", "H", "H", "H", "H", "H", "H"],
 "forces": [[-4.38, 5.03, -2.72], [3.22, -3.35, 1.83], [-0.48, -0.94, -0.56], [-0.69, 0.64, -0.21], [1.11, -2.22, -1.32], [1.08, 0.97, 0.14], [-1.9, 0.69, 0.06], [1.52, -1.22, -0.14], [-2.35, -1.12, 0.23], [4.64, 0.77, -0.75], [1.44, -1.71, 0.86], [-0.87, 0.15, 0.48], [0.12, 0.04, 0.6], [0.55, 0.24, -0.42], [0.22, 0.98, 0.16], [-0.88, 0.24, 0.54], [0.11, -0.06, 0.26], [0.7, -0.13, -0.14], [-0.75, 0.76, -0.1], [-0.23, 0.21, 0.12], [0.08, 0.36, 0.67], [0.8, 0.11, -0.68], [-2.52, -0.1, 1.11], [-0.54, -0.33, -0.01]],
 "positions": [[-1.82, 3.16, -2.25], [-1.11, 2.35, -1.8], [-0.23, 1.35, -1.19], [-0.83, -0.08, -1.39], [0.03, -1.12, -0.72], [0.26, -0.9, 0.75], [1.18, -1.95, 1.36], [0.8, -2.72, 2.37], [0.87, 0.54, 0.92], [-0.11, 1.58, 0.31], [-2.5, 3.96, -2.67], [0.78, 1.36, -1.67], [-0.97, -0.29, -2.47], [-1.84, -0.12, -0.91], [-0.4, -2.15, -0.88], [1.03, -1.19, -1.25], [-0.72, -0.92, 1.24], [2.15, -2.02, 0.91], [1.51, -3.51, 2.73], [-0.19, -2.72, 2.79], [0.96, 0.69, 1.98], [1.85, 0.58, 0.52], [-1.0, 1.58, 0.81], [0.38, 2.56, 0.46]]}

**C=C[C@H](NC(C)=O)O/C=C/[S@](C)=O**

Energy above the relaxed shape: 6.81 eV

{"atoms": ["C", "C", "C", "N", "C", "C", "O", "O", "C", "C", "S", "C", "O", "H", "H", "H", "H", "H", "H", "H", "H", "H", "H", "H", "H", "H"],
 "forces": [[10.79, 12.49, -0.02], [0.13, -7.55, 5.9], [-7.48, 0.12, -6.2], [-1.65, -5.54, 1.86], [-0.13, 5.96, -2.87], [0.82, 0.64, -3.22], [-1.46, -4.64, 4.66], [0.36, -2.7, 0.61], [-0.03, 5.91, 0.52], [0.37, -2.54, 1.9], [0.2, 3.0, -2.91], [1.56, 4.12, 7.89], [0.11, -2.8, 0.92], [-1.13, -2.23, 2.25], [-3.56, -1.9, -2.03], [-0.32, 0.96, -1.18], [0.6, -0.37, 0.78], [1.88, 3.29, -2.98], [0.48, -0.96, -0.05], [0.04, -0.6, 1.14], [0.6, 0.23, 0.6], [-0.17, -0.22, -0.3], [-0.25, -0.52, -0.08], [-2.67, -2.36, -4.17], [0.78, 0.09, -1.88], [0.13, -1.87, -1.15]],
 "positions": [[2.97, 1.52, 1.8], [2.32, 0.5, 1.85], [1.57, 0.2, 0.79], [0.14, 0.83, 1.36], [-0.86, 1.27, 0.56], [-2.3, 1.43, 1.3], [-0.57, 2.07, -0.53], [1.49, -1.12, 0.48], [0.91, -1.83, -0.64], [0.35, -0.96, -1.57], [-0.32, -1.81, -2.91], [-2.06, -1.48, -2.81], [-0.04, -3.21, -2.79], [3.15, 2.27, 0.85], [3.96, 1.99, 2.63], [2.38, -0.22, 2.73], [1.62, 0.85, -0.12], [-0.33, -0.02, 2.17], [-2.59, 2.51, 1.24], [-2.25, 1.15, 2.31], [-3.08, 0.88, 0.72], [1.06, -2.88, -0.54], [0.38, 0.13, -1.5], [-2.51, -2.02, -3.48], [-2.45, -1.8, -1.75], [-2.2, -0.33, -2.7]]}

**OC[SiH2]Cc1ccc(F)cc1**

Energy above the relaxed shape: 3.70 eV

{"atoms": ["O", "C", "Si", "C", "C", "C", "C", "C", "F", "C", "C", "H", "H", "H", "H", "H", "H", "H", "H", "H", "H", "H"],
 "forces": [[-0.03, 0.02, -0.04], [0.04, -0.07, 0.0], [-0.25, 0.23, 0.23], [-5.82, -1.09, 1.73], [5.5, 6.22, -11.11], [1.25, -3.31, 5.96], [1.53, 0.84, -1.4], [0.3, -1.08, 1.96], [-0.08, 0.06, -0.11], [-2.23, 0.23, -0.58], [0.05, -1.11, 2.16], [0.02, -0.01, 0.01], [-0.02, 0.0, 0.0], [-0.01, 0.02, -0.03], [0.03, -0.04, -0.03], [0.01, -0.01, -0.05], [0.7, -0.08, -0.08], [-1.63, -0.16, 0.25], [0.96, -0.64, 1.22], [-0.14, 0.0, -0.01], [0.01, 0.03, -0.08], [-0.19, -0.04, 0.0]],
 "positions": [[-1.47, -0.21, 2.6], [-1.3, 1.03, 1.91], [-2.13, 0.87, 0.23], [-1.46, -0.64, -0.65], [-0.14, -0.75, -0.46], [0.87, -1.08, 0.2], [2.25, -0.98, 0.11], [2.8, -0.34, -0.99], [4.13, -0.23, -1.09], [2.01, 0.2, -1.99], [0.63, 0.09, -1.88], [-1.1, -0.13, 3.48], [-0.23, 1.26, 1.77], [-1.74, 1.86, 2.47], [-1.83, 2.09, -0.55], [-3.6, 0.76, 0.41], [-1.93, -0.72, -1.63], [-1.75, -1.52, -0.08], [0.43, -1.57, 1.06], [2.91, -1.39, 0.87], [2.47, 0.69, -2.83], [0.0, 0.5, -2.65]]}

**Cc1ccc(/C=C\C=N/C(C)(C)C)cc1**

Energy above the relaxed shape: 0.64 eV

{"atoms": ["C", "C", "C", "C", "C", "C", "C", "C", "N", "C", "C", "C", "C", "C", "C", "H", "H", "H", "H", "H", "H", "H", "H", "H", "H", "H", "H", "H", "H", "H", "H", "H", "H", "H"],
 "forces": [[-2.83, 0.71, 0.89], [2.12, 0.35, -0.83], [2.58, 2.55, 0.21], [-0.02, 1.17, -0.07], [-2.37, -0.84, -0.26], [1.12, 0.4, 0.69], [-0.33, -0.21, -0.14], [-0.19, 0.23, -0.01], [0.11, -0.54, -0.46], [-0.22, -1.7, 0.18], [0.02, 2.16, 0.47], [-0.35, 1.09, -1.61], [0.52, 1.79, -0.08], [-1.69, -2.19, 0.46], [2.87, -1.93, -0.13], [0.48, -0.86, 0.03], [0.15, 0.27, -0.35], [0.38, -0.05, -0.13], [-0.94, -1.76, 0.0], [-0.5, 0.2, 0.04], [-0.24, 0.0, -0.13], [-0.31, 0.16, 0.21], [0.73, 0.09, -0.24], [0.68, -0.36, 0.13], [0.25, -0.76, -0.53], [-0.95, -0.88, 0.19], [-0.27, -0.41, 0.21], [0.12, -0.13, 1.22], [0.07, 0.01, 0.0], [-0.62, -0.26, 0.31], [-0.04, -0.13, -0.42], [0.44, -0.45, 0.25], [0.32, 1.07, -0.2], [-1.09, 1.22, 0.08]],
 "positions": [[-5.34, -1.97, -0.27], [-3.9, -1.84, -0.33], [-3.11, -3.01, -0.43], [-1.7, -2.91, -0.53], [-1.02, -1.62, -0.55], [0.42, -1.58, -0.7], [1.27, -0.68, -0.15], [0.83, 0.37, 0.81], [1.38, 1.48, 1.16], [2.65, 1.98, 0.55], [2.6, 2.0, -0.99], [3.84, 1.1, 1.07], [2.81, 3.36, 1.08], [-1.83, -0.46, -0.52], [-3.28, -0.58, -0.41], [-5.84, -0.96, -0.22], [-5.66, -2.52, 0.64], [-5.82, -2.49, -1.1], [-3.54, -3.95, -0.36], [-1.05, -3.79, -0.59], [0.9, -2.39, -1.25], [2.32, -0.8, -0.39], [-0.14, 0.15, 1.3], [1.69, 2.57, -1.29], [2.52, 1.03, -1.41], [3.5, 2.58, -1.36], [4.77, 1.6, 0.76], [3.77, 1.1, 2.13], [3.8, 0.08, 0.69], [3.76, 3.81, 0.71], [2.82, 3.39, 2.18], [1.98, 4.02, 0.73], [-1.38, 0.48, -0.55], [-3.81, 0.31, -0.39]]}